Conformers (computed, isolated molecules, atoms numbered as in the SMILES, hydrogens last, from a machine-learned potential, ±0.4 kJ/mol)

CS(=O)(=O)[C@]12OCCC[C@]13CSCC[C@H]3CN[C@@H]2Cl:

conformer: shape | energy above the lowest (kJ/mol)
1: C1-S2-C5-O6 -60° | 0.00
2: C1-S2-C5-O6 -53° | 7.13
3: C1-S2-C5-O6 179° | 18.69
4: C1-S2-C5-O6 -30°; hydrogen bond N17-H···O4 2.01 Å | 18.78

CS(=O)(=O)[C@]12OCCC[C@]13CSCC[C@@H]3CN[C@H]2Cl:

1: C1-S2-C5-O6 -33°; S2 on C5 axial; C18 on C5 equatorial; C11 on C10 equatorial; C15 on C10 axial; S2 on C5 equatorial; O6 on C5 axial; C9 on C10 equatorial; C11 on C10 axial; C14 on C15 equatorial; Cl19 on C18 equatorial; C9 on C10 axial; C5 on C10 equatorial; C16 on C15 axial | 0.00
2: C1-S2-C5-O6 -24° | 17.18
3: C1-S2-C5-O6 -144°; S2 on C5 axial; C18 on C5 equatorial; C11 on C10 equatorial; C15 on C10 axial; S2 on C5 equatorial; O6 on C5 axial; C9 on C10 equatorial; C11 on C10 axial; C14 on C15 equatorial; Cl19 on C18 equatorial; C9 on C10 axial; C5 on C10 equatorial; C16 on C15 axial | 18.58

CS(=O)(=O)[C@]12OCCC[C@@]13CSCC[C@H]3CN[C@H]2Cl:

1: C1-S2-C5-O6 -152°; S2 on C5 axial; C18 on C5 equatorial; C11 on C10 axial; C15 on C10 equatorial; S2 on C5 axial; O6 on C5 equatorial; C9 on C10 equatorial; C11 on C10 axial; C14 on C15 equatorial; Cl19 on C18 axial; C9 on C10 axial; C5 on C10 equatorial; C16 on C15 axial | 0.00
2: C1-S2-C5-O6 -36° | 5.37
3: C1-S2-C5-O6 80°; S2 on C5 axial; C18 on C5 equatorial; C11 on C10 axial; C15 on C10 equatorial; S2 on C5 axial; O6 on C5 equatorial; C9 on C10 equatorial; C11 on C10 axial; C14 on C15 equatorial; Cl19 on C18 axial; C9 on C10 axial; C5 on C10 equatorial; C16 on C15 axial | 24.97
4: C1-S2-C5-O6 -35° | 24.98

CS(=O)(=O)[C@]12SCN[C@@]1(S(N)(=O)=O)CC[C@@H]2C#N:

1: C1-S2-C5-S6 -62°; N8-C9-S10-N11 -164°; C9-S10-N11-H25 91°; hydrogen bond N8-H···O13 2.28 Å; hydrogen bond N11-H···O3 1.99 Å | 0.00
2: C1-S2-C5-S6 55°; N8-C9-S10-N11 -178°; C9-S10-N11-H25 90°; hydrogen bond N11-H···O3 2.06 Å | 0.96
3: C1-S2-C5-S6 -51°; N8-C9-S10-N11 -69°; C9-S10-N11-H25 142°; hydrogen bond N11-H···O4 2.01 Å | 4.47
4: C1-S2-C5-S6 -173°; N8-C9-S10-N11 -64°; C9-S10-N11-H25 142°; hydrogen bond N11-H···O3 1.96 Å | 9.43
5: C1-S2-C5-S6 55°; N8-C9-S10-N11 -56°; C9-S10-N11-H25 131°; hydrogen bond N11-H···O3 2.03 Å | 18.09

CS(=O)(=O)[C@H]1[C@H](B(O)O)CC[C@H]1S(N)(=O)=O:

1: C1-S2-C5-C6 178°; C5-C6-B7-O8 -142°; C6-B7-O8-H22 -176°; C6-B7-O9-H23 4°; C11-C12-S13-N14 -173°; hydrogen bond O9-H···O4 1.78 Å; hydrogen bond N14-H···O3 2.13 Å | 0.00
2: C1-S2-C5-C6 177°; C5-C6-B7-O8 -49°; C6-B7-O8-H22 -179°; C6-B7-O9-H23 -10°; C11-C12-S13-N14 72°; hydrogen bond N14-H···O4 2.02 Å | 2.67
3: C1-S2-C5-C6 69°; C5-C6-B7-O8 -32°; C6-B7-O8-H22 -175°; C6-B7-O9-H23 -3°; C11-C12-S13-N14 178°; hydrogen bond N14-H···O3 2.03 Å | 4.28
4: C1-S2-C5-C6 -44°; C5-C6-B7-O8 -67°; C6-B7-O8-H22 174°; C6-B7-O9-H23 -177°; C11-C12-S13-N14 -164°; hydrogen bond N14-H···O4 1.90 Å | 10.07
5: C1-S2-C5-C6 -62°; C5-C6-B7-O8 -50°; C6-B7-O8-H22 -180°; C6-B7-O9-H23 -8°; C11-C12-S13-N14 -166° | 27.97

CS(=O)(=O)[C@H]1[C@H](B(O)O)CC[C@@H]1S(N)(=O)=O:

1: C1-S2-C5-C6 171°; C5-C6-B7-O8 -121°; C6-B7-O8-H22 -179°; C6-B7-O9-H23 0°; C11-C12-S13-N14 -55°; hydrogen bond O9-H···O3 1.85 Å | 0.00
2: C1-S2-C5-C6 -61°; C5-C6-B7-O8 42°; C6-B7-O8-H22 3°; C6-B7-O9-H23 -179°; C11-C12-S13-N14 175°; hydrogen bond O8-H···O4 1.85 Å | 4.96
3: C1-S2-C5-C6 161°; C5-C6-B7-O8 -45°; C6-B7-O8-H22 -180°; C6-B7-O9-H23 -11°; C11-C12-S13-N14 67° | 8.95
4: C1-S2-C5-C6 158°; C5-C6-B7-O8 140°; C6-B7-O8-H22 -11°; C6-B7-O9-H23 -179°; C11-C12-S13-N14 69° | 13.79
5: C1-S2-C5-C6 -63°; C5-C6-B7-O8 -127°; C6-B7-O8-H22 4°; C6-B7-O9-H23 1°; C11-C12-S13-N14 -177°; hydrogen bond O9-H···O3 1.92 Å | 21.05